## Calculated weakest bonds of unstable molecules (gas phase, 298.15 K, from a machine-learned potential, ±0.5 kcal/mol)

{"molecule": "CC(=O)NCOO", "weakest_bond": "O-O", "bond_dissociation_enthalpy_kcal_per_mol": 45.5}
{"molecule": "CC(=O)NC(=O)N[N+](=O)[O-]", "weakest_bond": "N-N", "bond_dissociation_enthalpy_kcal_per_mol": 48.1}
{"molecule": "C=CCC(C)N[N+](=O)[O-]", "weakest_bond": "N-N", "bond_dissociation_enthalpy_kcal_per_mol": 51.9}
{"molecule": "CC(CS(C)(=O)=O)OO", "weakest_bond": "O-O", "bond_dissociation_enthalpy_kcal_per_mol": 47.3}
{"molecule": "COCC(C)OO", "weakest_bond": "O-O", "bond_dissociation_enthalpy_kcal_per_mol": 45.2}